Computed heats of reaction (gas phase, 298.15 K, from a machine-learned potential, ±0.03 eV)

{"reaction": "COP(=O)(CCO)OC + ClCl → COP(=O)(OC)C(Cl)CO + Cl", "heat_of_reaction_ev": -1.082, "delta_g_ev": -1.044, "log10_k": 17.7}
{"reaction": "COP(=O)(CCO)OC + O → CO + COP(=O)(O)CCO", "heat_of_reaction_ev": 0.174, "delta_g_ev": 0.142, "log10_k": -2.4}
{"reaction": "COP(=O)(CCO)OC → COP(=O)(CC=O)OC + [H][H]", "heat_of_reaction_ev": 0.897, "delta_g_ev": 0.483, "log10_k": -8.2}
{"reaction": "COP(=O)(CCO)OC + ClCl → COP(=O)(CCO)OCCl + Cl", "heat_of_reaction_ev": -1.175, "delta_g_ev": -1.142, "log10_k": 19.3}
{"reaction": "COP(=O)(CCl)OC + O → COP(=O)(CO)OC + Cl", "heat_of_reaction_ev": 0.256, "delta_g_ev": 0.273, "log10_k": -4.6}
{"reaction": "COP(=O)(CCl)OC + ClCl → COP(=O)(CCl)OCCl + Cl", "heat_of_reaction_ev": -1.244, "delta_g_ev": -1.204, "log10_k": 20.4}
{"reaction": "COP(=O)(CCl)OC + ClCl → COP(=O)(OC)C(Cl)Cl + Cl", "heat_of_reaction_ev": -0.996, "delta_g_ev": -0.964, "log10_k": 16.3}
{"reaction": "COP(=O)(CCl)OC + O → CO + COP(=O)(O)CCl", "heat_of_reaction_ev": 0.143, "delta_g_ev": 0.103, "log10_k": -1.7}
{"reaction": "COP(=O)(CF)OC + ClCl → COP(=O)(OC)C(F)Cl + Cl", "heat_of_reaction_ev": -1.184, "delta_g_ev": -1.141, "log10_k": 19.3}
{"reaction": "COP(=O)(CF)OC + O → CO + COP(=O)(O)CF", "heat_of_reaction_ev": 0.118, "delta_g_ev": 0.091, "log10_k": -1.5}
{"reaction": "COP(=O)(CF)OC + ClCl → COP(=O)(CF)OCCl + Cl", "heat_of_reaction_ev": -1.291, "delta_g_ev": -1.231, "log10_k": 20.8}
{"reaction": "COP(=O)(COc1ccccc1)OC + ClCl → COP(=O)(OC)C(Cl)Oc1ccccc1 + Cl", "heat_of_reaction_ev": -1.204, "delta_g_ev": -1.191, "log10_k": 20.1}
{"reaction": "COP(=O)(COc1ccccc1)OC + ClCl → COP(=O)(COc1ccccc1)OCCl + Cl", "heat_of_reaction_ev": -1.267, "delta_g_ev": -1.225, "log10_k": 20.7}
{"reaction": "COP(=O)(COc1ccccc1)OC + ClCl → COP(=O)(COc1cccc(Cl)c1)OC + Cl", "heat_of_reaction_ev": -1.260, "delta_g_ev": -1.252, "log10_k": 21.2}
{"reaction": "COP(=O)(COc1ccccc1)OC + O[N+](=O)[O-] → COP(=O)(COc1cccc([N+](=O)[O-])c1)OC + O", "heat_of_reaction_ev": -1.310, "delta_g_ev": -1.243, "log10_k": 21.0}
{"reaction": "COP(=O)(CS)OC + ClCl → COP(=O)(CS)OCCl + Cl", "heat_of_reaction_ev": -1.315, "delta_g_ev": -1.265, "log10_k": 21.4}
{"reaction": "COP(=O)(CS)OC + ClCl → COP(=O)(OC)C(S)Cl + Cl", "heat_of_reaction_ev": -1.104, "delta_g_ev": -1.055, "log10_k": 17.8}
{"reaction": "COP(=O)(CS)OC + O → CO + COP(=O)(O)CS", "heat_of_reaction_ev": 0.066, "delta_g_ev": 0.037, "log10_k": -0.6}